# Conformers (computed, isolated molecules, atoms numbered as in the SMILES, hydrogens last, ±0.004 eV)

## CN(C)[C@@]1(B(O)O)CCC[C@@H]1C(=O)Nc1ccccc1

conformer: shape | energy above the lowest (eV)
1: C1-N2-C4-B5 159°; N2-C4-B5-O6 158°; C4-B5-O6-H27 5°; C4-B5-O7-H28 7°; C10-C11-C12-O13 -37°; hydrogen bond O7-H···N2 2.07 Å | 0.000
2: C1-N2-C4-B5 63°; N2-C4-B5-O6 -2°; C4-B5-O6-H27 179°; C4-B5-O7-H28 177°; C10-C11-C12-O13 -86° | 0.070
3: C1-N2-C4-B5 -64°; N2-C4-B5-O6 2°; C4-B5-O6-H27 179°; C4-B5-O7-H28 178°; C10-C11-C12-O13 -95° | 0.182
4: C1-N2-C4-B5 -53°; N2-C4-B5-O6 131°; C4-B5-O6-H27 174°; C4-B5-O7-H28 -172°; C10-C11-C12-O13 -55° | 0.202

## CN(C)[C@@]1(B(O)O)CCC[C@H]1C(=O)Nc1ccccc1

1: C1-N2-C4-B5 -89°; N2-C4-B5-O6 -110°; C4-B5-O6-H27 8°; C4-B5-O7-H28 -179°; C10-C11-C12-O13 -153°; hydrogen bond O6-H···O13 1.83 Å | 0.000
2: C1-N2-C4-B5 -85°; N2-C4-B5-O6 -109°; C4-B5-O6-H27 8°; C4-B5-O7-H28 -179°; C10-C11-C12-O13 -163°; hydrogen bond O6-H···O13 1.77 Å | 0.003
3: C1-N2-C4-B5 -82°; N2-C4-B5-O6 47°; C4-B5-O6-H27 179°; C4-B5-O7-H28 -174°; C10-C11-C12-O13 19°; hydrogen bond N14-H···O7 2.09 Å | 0.355
4: C1-N2-C4-B5 45°; N2-C4-B5-O6 -105°; C4-B5-O6-H27 179°; C4-B5-O7-H28 -177°; C10-C11-C12-O13 34° | 0.355
5: C1-N2-C4-B5 38°; N2-C4-B5-O6 -142°; C4-B5-O6-H27 -176°; C4-B5-O7-H28 176°; C10-C11-C12-O13 -126°; hydrogen bond N14-H···N2 2.19 Å | 0.403

## CP(C)CN(C=O)CC(F)F

1: C1-P2-C4-N5 77°; P2-C4-N5-C6 -109°; C4-N5-C6-O7 -179°; C4-N5-C8-C9 97°; N5-C8-C9-F10 -62° | 0.000
2: C1-P2-C4-N5 -174°; P2-C4-N5-C6 102°; C4-N5-C6-O7 -3°; C4-N5-C8-C9 88°; N5-C8-C9-F10 178° | 0.033
3: C1-P2-C4-N5 -47°; P2-C4-N5-C6 -94°; C4-N5-C6-O7 -177°; C4-N5-C8-C9 96°; N5-C8-C9-F10 -63° | 0.033
4: C1-P2-C4-N5 -179°; P2-C4-N5-C6 103°; C4-N5-C6-O7 0°; C4-N5-C8-C9 -83°; N5-C8-C9-F10 -67° | 0.048
5: C1-P2-C4-N5 -175°; P2-C4-N5-C6 -87°; C4-N5-C6-O7 -179°; C4-N5-C8-C9 97°; N5-C8-C9-F10 -63° | 0.071

## C#C[C@@]12CC[C@@](N)(C(C)=O)S[C@]1(Cl)C[C@@H]2[Si](C)(C)C

1: C5-C6-N7-H25 -178°; C5-C6-C8-C9 49°; C14-C15-Si16-C17 -166°; C2 on C3 axial; C15 on C3 axial; N7 on C6 axial; C8 on C6 equatorial; Cl13 on C12 equatorial; C14 on C12 axial | 0.000
2: C5-C6-N7-H25 158°; C5-C6-C8-C9 43°; C14-C15-Si16-C17 69° | 0.039
3: C5-C6-N7-H25 -150°; C5-C6-C8-C9 73°; C14-C15-Si16-C17 -173°; hydrogen bond N7-H···O10 2.14 Å | 0.076
4: C5-C6-N7-H25 83°; C5-C6-C8-C9 82°; C14-C15-Si16-C17 71° | 0.123

## C#C[C@@]1(OC)C[C@@H](S(=O)(=O)[C@@H]2CC[C@@H]3CCC[C@@H]32)N[C@@H]1C=O

1: C2-C3-O4-C5 172°; C6-C7-S8-O9 59°; C7-S8-C11-C12 175°; N19-C20-C21-O22 -6° | 0.000
2: C2-C3-O4-C5 -51°; C6-C7-S8-O9 -56°; C7-S8-C11-C12 -91°; N19-C20-C21-O22 -2° | 0.017
3: C2-C3-O4-C5 51°; C6-C7-S8-O9 73°; C7-S8-C11-C12 -78°; N19-C20-C21-O22 -9° | 0.032
4: C2-C3-O4-C5 -34°; C6-C7-S8-O9 61°; C7-S8-C11-C12 -84°; N19-C20-C21-O22 150° | 0.040
5: C2-C3-O4-C5 -53°; C6-C7-S8-O9 -40°; C7-S8-C11-C12 -70°; N19-C20-C21-O22 136°; hydrogen bond N19-H···O10 2.18 Å | 0.077

## C#C[C@@]1(OC)C[C@@H](S(=O)(=O)[C@@H]2CC[C@H]3CCC[C@@H]32)N[C@H]1C=O

1: C2-C3-O4-C5 -50°; C6-C7-S8-O9 -72°; C7-S8-C11-C12 -172°; N19-C20-C21-O22 -140° | 0.000
2: C2-C3-O4-C5 -51°; C6-C7-S8-O9 -61°; C7-S8-C11-C12 -170°; N19-C20-C21-O22 9°; hydrogen bond N19-H···O22 2.16 Å | 0.021
3: C2-C3-O4-C5 53°; C6-C7-S8-O9 81°; C7-S8-C11-C12 -62°; N19-C20-C21-O22 7°; hydrogen bond N19-H···O22 2.17 Å | 0.058
4: C2-C3-O4-C5 53°; C6-C7-S8-O9 -67°; C7-S8-C11-C12 -171°; N19-C20-C21-O22 149° | 0.079
5: C2-C3-O4-C5 -50°; C6-C7-S8-O9 -64°; C7-S8-C11-C12 -69°; N19-C20-C21-O22 -139° | 0.083